Computed electron affinities of radicals (isolated molecules, 298.15 K, from a machine-learned potential, ±0.017 eV)

radical	anion	electron affinity (eV)
[O]C=CCS	[O-]C=CCS	2.119
[S]CC=CC1CO1	[S-]CC=CC1CO1	2.227
[S]C=CCS	[S-]C=CCS	2.486
OC=CC[S]	OC=CC[S-]	2.550